**Geometry (calculated, isolated molecules, Å, at the energy minimum)**

**COC(=O)COCOCC(C)=O, C7H12O5**

Rotational constants (GHz): 1.058, 0.907, 0.598

24
COC(=O)COCOCC(C)=O
C 2.5680 1.1348 1.0469
O 1.3030 1.1131 1.7269
C 0.2423 1.2564 0.9332
O 0.2985 1.4334 -0.2571
C -1.0394 1.2317 1.7470
O -2.1338 0.7322 1.0173
C -2.1910 -0.6695 1.0454
O -1.0552 -1.2712 0.5040
C -0.9726 -1.1343 -0.8953
C 0.4633 -1.2622 -1.3547
C 0.6916 -0.8959 -2.7957
O 1.3535 -1.6096 -0.6160
H 2.6812 2.0655 0.4974
H 3.3151 1.0547 1.8272
H 2.6283 0.2912 0.3654
H -0.8714 0.6575 2.6599
H -1.2754 2.2606 2.0168
H -3.0949 -0.9332 0.4944
H -2.2431 -1.0278 2.0750
H -1.3405 -0.1581 -1.2191
H -1.5628 -1.9137 -1.3934
H 1.6429 -1.2944 -3.1335
H 0.7100 0.1930 -2.8604
H -0.1175 -1.2542 -3.4317

**COC(=O)COCOCC(F)F, C6H10F2O4**

Rotational constants (GHz): 2.164, 0.389, 0.356

22
COC(=O)COCOCC(F)F
C -0.8568 3.7152 1.6978
O -0.8324 2.7314 0.6553
C -0.7091 1.4692 1.0846
O -0.6222 1.1494 2.2398
C -0.6885 0.5259 -0.1013
O -0.6973 -0.8247 0.2878
C 0.5467 -1.2774 0.7583
O 1.5139 -1.3448 -0.2508
C 1.3379 -2.4005 -1.1659
C 0.2569 -2.1441 -2.1961
F 0.4972 -0.9728 -2.8381
F 0.3294 -3.1398 -3.1206
H 0.0562 3.6645 2.2841
H -1.7100 3.5481 2.3495
H -0.9387 4.6704 1.1936
H 0.1750 0.7617 -0.7272
H -1.5835 0.7012 -0.6938
H 0.3514 -2.2650 1.1788
H 0.9459 -0.6051 1.5135
H 1.1037 -3.3356 -0.6487
H 2.2773 -2.5157 -1.7025
H -0.7529 -2.1115 -1.7982

**COC(=O)COCOCC1CCC1, C9H16O4**

Rotational constants (GHz): 1.554, 0.324, 0.293

29
COC(=O)COCOCC1CCC1
C -1.8500 -1.3014 -4.4833
O -0.7947 -1.2366 -3.5164
C -1.1015 -1.7648 -2.3221
O -2.1624 -2.2605 -2.0542
C 0.0817 -1.6282 -1.3835
O -0.1497 -2.2126 -0.1322
C -0.9864 -1.4363 0.6933
O -0.4061 -0.2222 1.0559
C 0.6996 -0.3755 1.9379
C 1.2892 0.9801 2.2250
C 1.7252 1.8739 1.0420
C 1.2269 3.0946 1.8464
C 0.3674 2.1292 2.6925
H -2.7329 -0.7889 -4.1108
H -1.4644 -0.8097 -5.3685
H -2.1021 -2.3368 -4.6963
H 0.3321 -0.5677 -1.2979
H 0.9323 -2.1363 -1.8333
H -1.1763 -2.0626 1.5663
H -1.9154 -1.1921 0.1815
H 1.4492 -1.0276 1.4812
H 0.3536 -0.8515 2.8633
H 2.1183 0.8544 2.9245
H 2.7701 1.8465 0.7400
H 1.0891 1.6906 0.1772
H 0.7164 3.8859 1.3032
H 2.0298 3.5301 2.4395
H 0.2885 2.3149 3.7616
H -0.6274 2.0110 2.2670